Electron affinities of radicals (computed, gas phase, 298.15 K, ±2 kJ/mol):

{"radical": "O=C(O)[CH]C(C(=O)O)C(=O)O", "anion": "O=C(O)[CH-]C(C(=O)O)C(=O)O", "electron_affinity_kj_per_mol": 283}
{"radical": "O=C(O)C[C](C(=O)O)C(=O)O", "anion": "O=C(O)C[C-](C(=O)O)C(=O)O", "electron_affinity_kj_per_mol": 318}
{"radical": "[C]#CCC1=CC(=O)C=CC1=O", "anion": "[C-]#CCC1=CC(=O)C=CC1=O", "electron_affinity_kj_per_mol": 325}
{"radical": "O=C(O)[C]([SiH3])C(=O)O", "anion": "O=C(O)[C-]([SiH3])C(=O)O", "electron_affinity_kj_per_mol": 345}
{"radical": "O=C(O)[C](OC(F)(F)F)C(=O)O", "anion": "O=C(O)[C-](OC(F)(F)F)C(=O)O", "electron_affinity_kj_per_mol": 351}
{"radical": "[C]#CC1=CC(=O)C=CC1=O", "anion": "[C-]#CC1=CC(=O)C=CC1=O", "electron_affinity_kj_per_mol": 377}
{"radical": "[O]C(=O)C([SiH3])C(=O)O", "anion": "O=C([O-])C([SiH3])C(=O)O", "electron_affinity_kj_per_mol": 454}
{"radical": "[O]C(=O)C(CC(=O)O)C(=O)O", "anion": "O=C(O)CC(C(=O)[O-])C(=O)O", "electron_affinity_kj_per_mol": 458}
{"radical": "[O]C(=O)C(OC(F)(F)F)C(=O)O", "anion": "O=C([O-])C(OC(F)(F)F)C(=O)O", "electron_affinity_kj_per_mol": 487}